Computed enthalpies of homolysis (isolated molecules, 298.15 K, from a machine-learned potential, ±0.5 kcal/mol)

**CCC1CCN(C(F)(F)F)C1**

bond: radicals formed | enthalpy of homolysis (kcal/mol)
- C-C: [CH2]C (ethyl radical) + FC(F)(F)N1C[CH]CC1 | 86.9
- C-C: [CH3] (methyl radical) + [CH2]C1CCN(C(F)(F)F)C1 | 89.6
- C-H: CCC1C[CH]N(C(F)(F)F)C1 + [H] (hydrogen atom) | 93.4
- C-H: CCC1[CH]N(C(F)(F)F)CC1 + [H] (hydrogen atom) | 93.6
- C-N: CCC1CC[N]C1 + F[C](F)F | 95.0
- C-H: CC[C]1CCN(C(F)(F)F)C1 + [H] (hydrogen atom) | 96.3
- C-H: CCC1[CH]CN(C(F)(F)F)C1 + [H] (hydrogen atom) | 98.1
- C-H: C[CH]C1CCN(C(F)(F)F)C1 + [H] (hydrogen atom) | 98.9
- C-H: [CH2]CC1CCN(C(F)(F)F)C1 + [H] (hydrogen atom) | 101.8
- C-F: CCC1CCN([C](F)F)C1 + [F] (fluorine atom) | 124.8

**CCC1CCN(C)C1**

- C-N: CCC1CC[N]C1 + [CH3] (methyl radical) | 77.3
- C-C: [CH2]C (ethyl radical) + CN1C[CH]CC1 | 86.5
- C-C: [CH3] (methyl radical) + [CH2]C1CCN(C)C1 | 89.6
- C-H: CCC1C[CH]N(C)C1 + [H] (hydrogen atom) | 90.7
- C-H: CCC1[CH]N(C)CC1 + [H] (hydrogen atom) | 90.7
- C-H: [CH2]N1CCC(CC)C1 + [H] (hydrogen atom) | 92.2
- C-H: CC[C]1CCN(C)C1 + [H] (hydrogen atom) | 96.3
- C-H: CCC1[CH]CN(C)C1 + [H] (hydrogen atom) | 97.8
- C-H: C[CH]C1CCN(C)C1 + [H] (hydrogen atom) | 98.8
- C-H: [CH2]CC1CCN(C)C1 + [H] (hydrogen atom) | 101.5